Computed reaction enthalpies from bond strengths (isolated molecules, 298.15 K, bond dissociation enthalpies in kJ/mol, machine-learned potential, ±2 kJ/mol)

FC(F)c1ccco1 (2-difluoromethylfuran) + S (hydrogen sulfide) -> Sc1ccco1 (2-mercaptofuran) + FCF; broken C-C in FC(F)c1ccco1 (2-difluoromethylfuran) 468.0, S-H in S (hydrogen sulfide) 380.5; formed C-S in Sc1ccco1 (2-mercaptofuran) 396.5, C-H in FCF 425.1; ΔH 848.5 - 821.6 = 26.9 kJ/mol